## Conformers, computed (isolated molecules, atoms numbered as in the SMILES, hydrogens last, from a machine-learned potential, ±0.1 kcal/mol)

### CS[C@@H]1C[C@@H]2CC[C@H]2[C@@H]1Nc1ccnc(NO)c1

conformer	shape	ΔE (kcal/mol)
1	C1-S2-C3-C4 -155°; C8-C9-N10-C11 64°; C9-N10-C11-C12 -167°; N14-C15-N16-O17 -153°; C15-N16-O17-H36 -124°	0.00
2	C1-S2-C3-C4 -156°; C8-C9-N10-C11 62°; C9-N10-C11-C12 17°; N14-C15-N16-O17 152°; C15-N16-O17-H36 124°	0.37
3	C1-S2-C3-C4 60°; C8-C9-N10-C11 80°; C9-N10-C11-C12 -16°; N14-C15-N16-O17 -153°; C15-N16-O17-H36 -124°	0.59
4	C1-S2-C3-C4 59°; C8-C9-N10-C11 80°; C9-N10-C11-C12 165°; N14-C15-N16-O17 12°; C15-N16-O17-H36 -6°; hydrogen bond O17-H···N14 1.88 Å	0.85
5	C1-S2-C3-C4 59°; C8-C9-N10-C11 80°; C9-N10-C11-C12 -17°; N14-C15-N16-O17 -14°; C15-N16-O17-H36 7°; hydrogen bond O17-H···N14 1.88 Å	1.67

### CS[C@@H]1C[C@H]2CC[C@H]2[C@@H]1Nc1ccnc(NO)c1

conformer	shape	ΔE (kcal/mol)
1	C1-S2-C3-C4 179°; C8-C9-N10-C11 84°; C9-N10-C11-C12 -15°; N14-C15-N16-O17 153°; C15-N16-O17-H36 124°	0.00
2	C1-S2-C3-C4 179°; C8-C9-N10-C11 84°; C9-N10-C11-C12 -14°; N14-C15-N16-O17 -14°; C15-N16-O17-H36 8°; hydrogen bond O17-H···N14 1.88 Å	1.08
3	C1-S2-C3-C4 -59°; C8-C9-N10-C11 83°; C9-N10-C11-C12 169°; N14-C15-N16-O17 -152°; C15-N16-O17-H36 -125°	1.78
4	C1-S2-C3-C4 -60°; C8-C9-N10-C11 84°; C9-N10-C11-C12 -13°; N14-C15-N16-O17 153°; C15-N16-O17-H36 124°	2.13